Computed geometry (gas phase, Å, at the energy minimum)

CCCC(=O)SCC(=O)OC, C7H12O3S:

Rotational constants (GHz): 1.543, 0.603, 0.520

23
C7H12O3S
O 2.582 -1.564 0.760
H -3.267 1.921 -1.022
H -2.857 1.320 1.334
C 0.397 -1.655 1.571
H -1.640 1.346 -2.796
H 3.402 -0.468 -0.797
C 1.304 -1.486 0.370
C -2.019 1.520 0.664
H 0.316 -2.717 1.800
C 3.531 -1.428 -0.305
H -0.487 0.758 -1.602
H 3.400 -2.225 -1.031
H -2.809 0.236 -0.875
O 0.953 -1.339 -0.769
H -1.707 2.556 0.790
C -2.434 1.256 -0.788
H 0.837 -1.148 2.425
S -1.265 -1.060 1.281
O 0.280 1.059 1.203
C -0.851 0.660 1.068
C -1.293 1.472 -1.772
H 4.506 -1.491 0.165
H -0.880 2.476 -1.675

CCCC(=O)SCC(C)(C)C, C9H18OS:

Rotational constants (GHz): 1.697, 0.502, 0.477

29
C9H18OS
H 1.934 -1.946 -0.505
C 0.131 -1.401 -1.585
C -0.489 1.043 3.265
H 0.027 -1.743 -3.729
H 1.117 -3.300 -1.288
H 1.525 2.281 1.820
C 0.518 2.579 1.526
H -1.510 -1.262 -3.000
S 1.388 0.850 -0.424
H -1.451 2.734 2.342
H -0.171 3.164 3.464
H 1.154 0.170 -2.666
H 0.569 3.614 1.181
H -0.893 -2.899 -2.764
H -1.083 -2.605 -0.270
C -0.605 -1.851 -2.846
H -1.688 -0.954 -0.489
C 0.506 0.071 -1.795
C 1.385 -2.249 -1.397
H 0.499 0.744 3.617
H -0.388 0.676 -1.949
C -0.458 2.452 2.690
H -0.285 -1.255 0.540
O -1.072 1.744 -0.060
H -1.178 0.977 4.105
C 0.068 1.760 0.336
H 2.051 -2.157 -2.257
C -0.789 -1.560 -0.378
H -0.811 0.321 2.514